**Electron affinities of radicals, computed (gas phase, 298.15 K, from a machine-learned potential, ±0.5 kcal/mol)**

radical             anion                electron affinity (kcal/mol)
C=CC=CC(=O)[CH]O    C=CC=CC(=O)[CH-]O    42.5
C=CC=CC(=O)C[O]     C=CC=CC(=O)C[O-]     55.9
C=C[CH]S(=O)(=O)NC  C=C[CH-]S(=O)(=O)NC  46.0
C=CCS(=O)(=O)[N]C   C=CCS(=O)(=O)[N-]C   67.1